Bond dissociation enthalpies of OCC(=S)CC1CCC1 (computed, isolated molecules, 298.15 K, from a machine-learned potential, ±0.5 kcal/mol)

bond: radicals formed | bond dissociation enthalpy (kcal/mol)
C-H: O[CH]C(=S)CC1CCC1 + [H] | 70.0
C-C: [CH2]C(=S)CO + [CH]1CCC1 | 75.4
C-O: [OH] + [CH2]C(=S)CC1CCC1 | 78.7
C-C: [CH2]O + S=[C]CC1CCC1 | 84.1
C-H: OCC(=S)[CH]C1CCC1 + [H] | 84.2
C-C: OC[C]=S + [CH2]C1CCC1 | 86.5
C-H: OCC(=S)C[C]1CCC1 + [H] | 97.3
C-H: OCC(=S)CC1C[CH]C1 + [H] | 100.2
C-H: OCC(=S)CC1[CH]CC1 + [H] | 100.4
O-H: [O]CC(=S)CC1CCC1 + [H] | 108.2